Reaction enthalpies from bond strengths (computed, gas phase, 298.15 K, bond dissociation enthalpies in kJ/mol, ±2 kJ/mol)

C=Cc1ccc(C2CC2)[nH]1 + chlorine (ClCl) → hydrogen chloride (Cl) + C=Cc1ccc(C2(Cl)CC2)[nH]1
Broken: H-C in C=Cc1ccc(C2CC2)[nH]1 393, Cl-Cl in chlorine (ClCl) 242
Formed: H-Cl in hydrogen chloride (Cl) 431, C-Cl in C=Cc1ccc(C2(Cl)CC2)[nH]1 326
ΔH = 635 - 757 = -122 kJ/mol